# Conformers, calculated (isolated molecules, atoms numbered as in the SMILES, hydrogens last, ±0.004 eV)

## C#CCC(=C)/C=C\[C@H]1CO1

conformer	shape	ΔE (eV)
1	C2-C3-C4-C5 -1°; C3-C4-C6-C7 -134°; C6-C7-C8-C9 165°	0.000
2	C2-C3-C4-C5 -106°; C3-C4-C6-C7 1°; C6-C7-C8-C9 135°	0.017
3	C2-C3-C4-C5 -121°; C3-C4-C6-C7 -135°; C6-C7-C8-C9 166°	0.017
4	C2-C3-C4-C5 107°; C3-C4-C6-C7 -7°; C6-C7-C8-C9 -146°	0.045
5	C2-C3-C4-C5 -4°; C3-C4-C6-C7 -1°; C6-C7-C8-C9 -146°	0.056

## C#CN1CCC[C@H](O)C[C@H]1NC[C@@H]1CCCN1C

conformer	shape	ΔE (eV)
1	C6-C7-O8-H27 45°; C9-C10-N11-C12 67°; C10-N11-C12-C13 162°; N11-C12-C13-C14 65°; hydrogen bond N11-H···N17 2.28 Å	0.000
2	C6-C7-O8-H27 -70°; C9-C10-N11-C12 -63°; C10-N11-C12-C13 -139°; N11-C12-C13-C14 76°	0.124
3	C6-C7-O8-H27 64°; C9-C10-N11-C12 -177°; C10-N11-C12-C13 -163°; N11-C12-C13-C14 77°	0.126
4	C6-C7-O8-H27 -73°; C9-C10-N11-C12 -176°; C10-N11-C12-C13 -179°; N11-C12-C13-C14 -62°	0.129
5	C6-C7-O8-H27 45°; C9-C10-N11-C12 -85°; C10-N11-C12-C13 179°; N11-C12-C13-C14 59°	0.146

## C#CN1CCC[C@H](O)C[C@@H]1NC[C@H]1CCCN1C

conformer	shape	ΔE (eV)
1	C6-C7-O8-H27 -86°; C9-C10-N11-C12 171°; C10-N11-C12-C13 136°; N11-C12-C13-C14 -78°	0.000
2	C6-C7-O8-H27 -61°; C9-C10-N11-C12 178°; C10-N11-C12-C13 165°; N11-C12-C13-C14 -173°; hydrogen bond N11-H···N17 2.28 Å	0.097
3	C6-C7-O8-H27 53°; C9-C10-N11-C12 64°; C10-N11-C12-C13 167°; N11-C12-C13-C14 -175°	0.167
4	C6-C7-O8-H27 -86°; C9-C10-N11-C12 -178°; C10-N11-C12-C13 -90°; N11-C12-C13-C14 83°	0.214
5	C6-C7-O8-H27 -58°; C9-C10-N11-C12 171°; C10-N11-C12-C13 -60°; N11-C12-C13-C14 -178°	0.227

## C#CN1CCC[C@H](O)C[C@@H]1NC[C@@H]1CCCN1C

conformer	shape	ΔE (eV)
1	C6-C7-O8-H27 -179°; C9-C10-N11-C12 -69°; C10-N11-C12-C13 -133°; N11-C12-C13-C14 76°	0.000
2	C6-C7-O8-H27 -179°; C9-C10-N11-C12 -76°; C10-N11-C12-C13 -179°; N11-C12-C13-C14 168°	0.008
3	C6-C7-O8-H27 -72°; C9-C10-N11-C12 -67°; C10-N11-C12-C13 178°; N11-C12-C13-C14 167°; hydrogen bond O8-H···N3 2.17 Å	0.020
4	C6-C7-O8-H27 179°; C9-C10-N11-C12 165°; C10-N11-C12-C13 -84°; N11-C12-C13-C14 175°	0.049
5	C6-C7-O8-H27 167°; C9-C10-N11-C12 164°; C10-N11-C12-C13 -180°; N11-C12-C13-C14 -63°	0.117

## C#CC[C@H]1CC[C@@H](C=O)C1=O

conformer	shape	ΔE (eV)
1	C2-C3-C4-C5 -56°; C6-C7-C8-O9 -7°	0.000
2	C2-C3-C4-C5 65°; C6-C7-C8-O9 -4°	0.008
3	C2-C3-C4-C5 65°; C6-C7-C8-O9 -4°	0.066
4	C2-C3-C4-C5 -59°; C6-C7-C8-O9 -12°	0.070
5	C2-C3-C4-C5 165°; C6-C7-C8-O9 -4°	0.099

## NCCC(=O)/N=C\O

conformer	shape	ΔE (eV)
1	H9-N1-C2-C3 168°; N1-C2-C3-C4 67°; C2-C3-C4-O5 1°; C3-C4-N6-C7 179°; N6-C7-O8-H16 0°; hydrogen bond O8-H···O5 1.64 Å	0.000
2	H9-N1-C2-C3 -58°; N1-C2-C3-C4 -66°; C2-C3-C4-O5 -4°; C3-C4-N6-C7 179°; N6-C7-O8-H16 0°; hydrogen bond O8-H···O5 1.64 Å	0.027
3	H9-N1-C2-C3 168°; N1-C2-C3-C4 45°; C2-C3-C4-O5 -111°; C3-C4-N6-C7 -98°; N6-C7-O8-H16 11°; hydrogen bond O8-H···N1 1.79 Å	0.031
4	H9-N1-C2-C3 175°; N1-C2-C3-C4 -56°; C2-C3-C4-O5 122°; C3-C4-N6-C7 178°; N6-C7-O8-H16 1°; hydrogen bond O8-H···O5 1.63 Å	0.042
5	H9-N1-C2-C3 175°; N1-C2-C3-C4 -177°; C2-C3-C4-O5 4°; C3-C4-N6-C7 -180°; N6-C7-O8-H16 0°; hydrogen bond O8-H···O5 1.64 Å	0.061